Bond strengths, calculated (gas phase, 298.15 K, from a machine-learned potential, ±2 kJ/mol):

**C=CCCc1cccc(N)c1**

bond,radicals formed,bond dissociation enthalpy (kJ/mol)
C-H,C=CCCc1[c]ccc(N)c1 + hydrogen atom ([H]),474.7
C-H,C=CCCc1cc[c]c(N)c1 + hydrogen atom ([H]),474.6
C-H,C=CCCc1[c]c(N)ccc1 + hydrogen atom ([H]),473.0
C-H,C=CCCc1c[c]cc(N)c1 + hydrogen atom ([H]),469.9
C-H,[CH]=CCCc1cccc(N)c1 + hydrogen atom ([H]),464.1
C-H,C=[C]CCc1cccc(N)c1 + hydrogen atom ([H]),449.3
C-N,C=CCCc1c[c]ccc1 + amino radical ([NH2]),434.8
C-C,[CH2]CC=C + Nc1c[c]ccc1,430.1
C-C,vinyl radical ([CH]=C) + [CH2]Cc1cccc(N)c1,421.5
N-H,C=CCCc1cccc([NH])c1 + hydrogen atom ([H]),379.7
C-H,C=CC[CH]c1cccc(N)c1 + hydrogen atom ([H]),368.3
C-H,C=C[CH]Cc1cccc(N)c1 + hydrogen atom ([H]),358.4
C-C,allyl radical ([CH2]C=C) + [CH2]c1cccc(N)c1,262.9

**OCc1c[nH]cn1**

bond,radicals formed,bond dissociation enthalpy (kJ/mol)
C-H,OCc1[c][nH]cn1 + hydrogen atom ([H]),505.4
C-H,OCc1c[nH][c]n1 + hydrogen atom ([H]),489.4
C-C,[CH2]O + [c]1c[nH]cn1,444.2
O-H,[O]Cc1c[nH]cn1 + hydrogen atom ([H]),441.7
N-H,OCC1=C[N]C=N1 + hydrogen atom ([H]),393.1
C-O,hydroxyl radical ([OH]) + [CH2]c1c[nH]cn1,349.8
C-H,O[CH]c1c[nH]cn1 + hydrogen atom ([H]),348.7

**NCc1cccnc1C(F)(F)F**

bond,radicals formed,bond dissociation enthalpy (kJ/mol)
C-F,NCc1cccnc1[C](F)F + fluorine atom ([F]),498.5
C-H,NCc1c[c]cnc1C(F)(F)F + hydrogen atom ([H]),474.8
C-H,NCc1[c]ccnc1C(F)(F)F + hydrogen atom ([H]),470.3
C-H,NCc1cc[c]nc1C(F)(F)F + hydrogen atom ([H]),452.7
C-C,NCc1[c]nccc1 + F[C](F)F,427.0
N-H,[NH]Cc1cccnc1C(F)(F)F + hydrogen atom ([H]),416.0
C-C,[CH2]N + FC(F)(F)c1[c]cccn1,399.8
C-H,N[CH]c1cccnc1C(F)(F)F + hydrogen atom ([H]),332.3
C-N,amino radical ([NH2]) + [CH2]c1cccnc1C(F)(F)F,308.8

**CS(=O)(=O)c1ccc2ccc(N)cc2n1**

bond,radicals formed,bond dissociation enthalpy (kJ/mol)
C-H,CS(=O)(=O)c1[c]cc2ccc(N)cc2n1 + hydrogen atom ([H]),485.9
C-H,CS(=O)(=O)c1ccc2ccc(N)[c]c2n1 + hydrogen atom ([H]),485.3
C-H,CS(=O)(=O)c1ccc2c[c]c(N)cc2n1 + hydrogen atom ([H]),474.9
C-H,CS(=O)(=O)c1ccc2[c]cc(N)cc2n1 + hydrogen atom ([H]),473.8
C-H,CS(=O)(=O)c1c[c]c2ccc(N)cc2n1 + hydrogen atom ([H]),471.1
C-N,CS(=O)(=O)c1ccc2cc[c]cc2n1 + amino radical ([NH2]),443.4
C-H,[CH2]S(=O)(=O)c1ccc2ccc(N)cc2n1 + hydrogen atom ([H]),438.2
N-H,CS(=O)(=O)c1ccc2ccc([NH])cc2n1 + hydrogen atom ([H]),386.2
C-S,C[S](=O)=O + Nc1ccc2cc[c]nc2c1,317.6
C-S,methyl radical ([CH3]) + Nc1ccc2ccc([S](=O)=O)nc2c1,303.7

**COC(=O)CC(=O)CC(F)(F)F**

bond,radicals formed,bond dissociation enthalpy (kJ/mol)
C-F,COC(=O)CC(=O)C[C](F)F + fluorine atom ([F]),530.3
C-O,methoxy radical (C[O]) + O=[C]CC(=O)CC(F)(F)F,423.4
C-H,[CH2]OC(=O)CC(=O)CC(F)(F)F + hydrogen atom ([H]),419.1
C-H,COC(=O)CC(=O)[CH]C(F)(F)F + hydrogen atom ([H]),415.4
C-H,COC(=O)[CH]C(=O)CC(F)(F)F + hydrogen atom ([H]),390.8
C-C,[CH2]C(=O)CC(=O)OC + F[C](F)F,388.2
C-O,methyl radical ([CH3]) + [O]C(=O)CC(=O)CC(F)(F)F,377.7
C-C,CO[C]=O + [CH2]C(=O)CC(F)(F)F,362.7
C-C,COC(=O)C[C]=O + [CH2]C(F)(F)F,356.8
C-C,[CH2]C(=O)OC + O=[C]CC(F)(F)F,335.0

**C=CCC(C)P(C)(C)=O**

bond,radicals formed,bond dissociation enthalpy (kJ/mol)
C-H,[CH]=CCC(C)P(C)(C)=O + hydrogen atom ([H]),466.8
C-H,C=[C]CC(C)P(C)(C)=O + hydrogen atom ([H]),451.5
C-H,[CH2]P(C)(=O)C(C)CC=C + hydrogen atom ([H]),430.2
C-H,[CH2]C(CC=C)P(C)(C)=O + hydrogen atom ([H]),417.5
C-C,vinyl radical ([CH]=C) + [CH2]C(C)P(C)(C)=O,416.0
C-H,C=CC[C](C)P(C)(C)=O + hydrogen atom ([H]),396.7
C-C,C=CC[CH]P(C)(C)=O + methyl radical ([CH3]),364.5
C-P,C=CCC(C)[P](C)=O + methyl radical ([CH3]),359.5
C-H,C=C[CH]C(C)P(C)(C)=O + hydrogen atom ([H]),348.6
C-P,C=CC[CH]C + C[P](C)=O,346.2
C-C,allyl radical ([CH2]C=C) + C[CH]P(C)(C)=O,299.4

**CC(C)(C)c1ncc(CO)cn1**

bond,radicals formed,bond dissociation enthalpy (kJ/mol)
C-H,CC(C)(C)c1n[c]c(CO)cn1 + hydrogen atom ([H]),443.3
O-H,CC(C)(C)c1ncc(C[O])cn1 + hydrogen atom ([H]),442.8
C-H,[CH2]C(C)(C)c1ncc(CO)cn1 + hydrogen atom ([H]),429.4
C-C,CC(C)(C)c1nc[c]cn1 + [CH2]O,420.9
C-C,tert-butyl radical (C[C](C)C) + OCc1cn[c]nc1,414.7
C-H,CC(C)(C)c1ncc([CH]O)cn1 + hydrogen atom ([H]),349.3
C-O,[CH2]c1cnc(C(C)(C)C)nc1 + hydroxyl radical ([OH]),341.3
C-C,methyl radical ([CH3]) + C[C](C)c1ncc(CO)cn1,319.1